Effects of one substituent, calculated (isolated molecules, 298.15 K, from a machine-learned potential, ±0.5 kcal/mol):

Bond dissociation enthalpy

substituent	molecule	product	bond dissociation enthalpy (kcal/mol)
tert-butyl	CC(C)(C)c1cc2cccc(CO)c2[nH]1	CC(C)(C)c1[c]c2cccc(CO)c2[nH]1 + [H]	119.3
isopropyl	CC(C)c1cc2cccc(CO)c2[nH]1	CC(C)c1[c]c2cccc(CO)c2[nH]1 + [H]	119.4
ethyl	CCc1cc2cccc(CO)c2[nH]1	CCc1[c]c2cccc(CO)c2[nH]1 + [H]	119.6
acetyl	CC(=O)c1cc2cccc(CO)c2[nH]1	CC(=O)c1[c]c2cccc(CO)c2[nH]1 + [H]	119.6
benzyl	OCc1cccc2cc(Cc3ccccc3)[nH]c12	OCc1cccc2[c]c(Cc3ccccc3)[nH]c12 + [H]	119.7
methyl	Cc1cc2cccc(CO)c2[nH]1	Cc1[c]c2cccc(CO)c2[nH]1 + [H]	119.7
aminomethyl	NCc1cc2cccc(CO)c2[nH]1	NCc1[c]c2cccc(CO)c2[nH]1 + [H]	119.8
dimethylamino	CN(C)c1cc2cccc(CO)c2[nH]1	CN(C)c1[c]c2cccc(CO)c2[nH]1 + [H]	119.9
vinyl	C=Cc1cc2cccc(CO)c2[nH]1	C=Cc1[c]c2cccc(CO)c2[nH]1 + [H]	119.9
formyl	O=Cc1cc2cccc(CO)c2[nH]1	O=Cc1[c]c2cccc(CO)c2[nH]1 + [H]	120.1
amino	Nc1cc2cccc(CO)c2[nH]1	Nc1[c]c2cccc(CO)c2[nH]1 + [H]	120.2
acetamido	CC(=O)Nc1cc2cccc(CO)c2[nH]1	CC(=O)Nc1[c]c2cccc(CO)c2[nH]1 + [H]	120.3
mercapto	OCc1cccc2cc(S)[nH]c12	OCc1cccc2[c]c(S)[nH]c12 + [H]	120.4
methoxy	COc1cc2cccc(CO)c2[nH]1	COc1[c]c2cccc(CO)c2[nH]1 + [H]	120.4
methoxycarbonyl	COC(=O)c1cc2cccc(CO)c2[nH]1	COC(=O)c1[c]c2cccc(CO)c2[nH]1 + [H]	120.5
hydroxy	OCc1cccc2cc(O)[nH]c12	OCc1cccc2[c]c(O)[nH]c12 + [H]	120.6
carboxy	O=C(O)c1cc2cccc(CO)c2[nH]1	O=C(O)c1[c]c2cccc(CO)c2[nH]1 + [H]	120.7
bromo	OCc1cccc2cc(Br)[nH]c12	OCc1cccc2[c]c(Br)[nH]c12 + [H]	120.9
acetoxy	CC(=O)Oc1cc2cccc(CO)c2[nH]1	CC(=O)Oc1[c]c2cccc(CO)c2[nH]1 + [H]	121.0
nitro	O=[N+]([O-])c1cc2cccc(CO)c2[nH]1	O=[N+]([O-])c1[c]c2cccc(CO)c2[nH]1 + [H]	121.9

substituent	molecule	product	bond dissociation enthalpy (kcal/mol)
cyanomethyl	N#CCc1cccc(CCO)c1	N#CCc1c[c]ccc1 + [CH2]CO	103.7
aminomethyl	NCc1cccc(CCO)c1	NCc1c[c]ccc1 + [CH2]CO	104.0
methoxymethyl	COCc1cccc(CCO)c1	COCc1c[c]ccc1 + [CH2]CO	104.1
propargyl	C#CCc1cccc(CCO)c1	C#CCc1c[c]ccc1 + [CH2]CO	104.1
mercapto	OCCc1cccc(S)c1	[CH2]CO + Sc1c[c]ccc1	104.2
vinyl	C=Cc1cccc(CCO)c1	C=Cc1c[c]ccc1 + [CH2]CO	104.2
cyclopropyl	OCCc1cccc(C2CC2)c1	[CH2]CO + [c]1cccc(C2CC2)c1	104.2
phenyl	OCCc1cccc(-c2ccccc2)c1	[CH2]CO + [c]1cccc(-c2ccccc2)c1	104.2
formyl	O=Cc1cccc(CCO)c1	O=Cc1c[c]ccc1 + [CH2]CO	104.2
amino	Nc1cccc(CCO)c1	Nc1c[c]ccc1 + [CH2]CO	104.2
4-aminophenyl	Nc1ccc(-c2cccc(CCO)c2)cc1	Nc1ccc(-c2c[c]ccc2)cc1 + [CH2]CO	104.2
ethynyl	C#Cc1cccc(CCO)c1	C#Cc1c[c]ccc1 + [CH2]CO	104.2
fluoro	OCCc1cccc(F)c1	[CH2]CO + Fc1c[c]ccc1	104.3
phosphonooxy	O=P(O)(O)Oc1cccc(CCO)c1	O=P(O)(O)Oc1c[c]ccc1 + [CH2]CO	104.4
carbamoyl	NC(=O)c1cccc(CCO)c1	NC(=O)c1c[c]ccc1 + [CH2]CO	104.4
carboxy	O=C(O)c1cccc(CCO)c1	O=C(O)c1c[c]ccc1 + [CH2]CO	104.4
azidocarbonyl	[N-]=[N+]=NC(=O)c1cccc(CCO)c1	[N-]=[N+]=NC(=O)c1c[c]ccc1 + [CH2]CO	104.5
sulfooxy	O=S(=O)(O)Oc1cccc(CCO)c1	O=S(=O)(O)Oc1c[c]ccc1 + [CH2]CO	104.5
nitro	O=[N+]([O-])c1cccc(CCO)c1	O=[N+]([O-])c1c[c]ccc1 + [CH2]CO	104.7
acetoxy	CC(=O)Oc1cccc(CCO)c1	CC(=O)Oc1c[c]ccc1 + [CH2]CO	105.3

Deprotonation enthalpy

substituent	molecule	product	deprotonation enthalpy (kcal/mol)
carboxy	N#CCNC(=O)NCC(=O)O	N#CCNC(=O)[N-]CC(=O)O	331.3
methylsulfonyl	CS(=O)(=O)CNC(=O)NCC#N	CS(=O)(=O)C[N-]C(=O)NCC#N	333.1
nitro	N#CCNC(=O)NC[N+](=O)[O-]	N#CCNC(=O)[N-]C[N+](=O)[O-]	333.7
carbamoyl	N#CCNC(=O)NCC(N)=O	N#CCNC(=O)[N-]CC(N)=O	338.1
mercapto	N#CCNC(=O)NCS	N#CCNC(=O)[N-]CS	341.4
hydroxymethyl	N#CCNC(=O)NCCO	N#CCNC(=O)[N-]CCO	342.0
acetyl	CC(=O)CNC(=O)NCC#N	CC(=O)C[N-]C(=O)NCC#N	342.2
acetamido	CC(=O)NCNC(=O)NCC#N	CC(=O)NC[N-]C(=O)NCC#N	342.4
fluoro	N#CCNC(=O)NCF	N#CCNC(=O)[N-]CF	343.3
methylthio	CSCNC(=O)NCC#N	CSC[N-]C(=O)NCC#N	343.5
acetoxy	CC(=O)OCNC(=O)NCC#N	CC(=O)OC[N-]C(=O)NCC#N	344.2
amino	N#CCNC(=O)NCN	N#CCNC(=O)[N-]CN	346.8
vinyl	C=CCNC(=O)NCC#N	C=CC[N-]C(=O)NCC#N	347.9
cyclopropyl	N#CCNC(=O)NCC1CC1	N#CCNC(=O)[N-]CC1CC1	348.0
benzyl	N#CCNC(=O)NCCc1ccccc1	N#CCNC(=O)[N-]CCc1ccccc1	348.2
methoxy	COCNC(=O)NCC#N	COC[N-]C(=O)NCC#N	348.2
tert-butyl	CC(C)(C)CNC(=O)NCC#N	CC(C)(C)C[N-]C(=O)NCC#N	348.3
isopropyl	CC(C)CNC(=O)NCC#N	CC(C)C[N-]C(=O)NCC#N	349.1
ethyl	CCCNC(=O)NCC#N	CCC[N-]C(=O)NCC#N	349.4
dimethylamino	CN(C)CNC(=O)NCC#N	CN(C)C[N-]C(=O)NCC#N	350.0